A distorted molecule: calculated positions (nm) and forces (kJ/mol/nm, ±9); atoms in the order of the SMILES, hydrogens last

## CC(=O)O[C@@H](Cl)CS(C)(=O)=O

Energy above the relaxed shape: 104.2 kJ/mol

atom x y z Fx Fy Fz
C1 0.2789 0.0258 0.0958 -329 -42 -349
C2 0.1490 0.0982 0.1115 -510 169 -432
O3 0.1165 0.1685 0.2025 -155 -1091 -1833
O4 0.0516 0.0691 -0.0183 5453 -175 4049
C5 -0.0570 0.1382 0.0065 -2752 144 -1468
Cl6 -0.0408 0.3058 -0.0537 -87 587 -18
C7 -0.1519 0.0637 -0.0841 -1601 523 8
S8 -0.1887 -0.1019 -0.0269 79 273 -100
C9 -0.0574 -0.2022 -0.0888 -3 -97 8
O10 -0.1813 -0.1008 0.1163 -1 -53 104
O11 -0.3090 -0.1421 -0.0934 -37 -78 5
H12 0.3317 0.0653 0.0093 -44 5 -25
H13 0.2608 -0.0800 0.0786 -35 -7 -25
H14 0.3385 0.0396 0.1853 -50 43 39
H15 -0.0932 0.1450 0.1085 260 -94 136
H16 -0.1141 0.0582 -0.1860 53 56 68
H17 -0.2488 0.1133 -0.0852 -203 -137 -140
H18 -0.0601 -0.2008 -0.1973 2 5 6
H19 -0.0781 -0.3023 -0.0517 -5 -8 -13
H20 0.0371 -0.1652 -0.0506 -36 -24 -18